Interaction energies of CC(N)=O and Oc1ccccc1, O···H (computed, isolated molecules, molecules kept rigid in the shapes that they have in contact, zero with the same shapes far apart, from a machine-learned potential, ±0.004 eV)

distance (Å),interaction energy (eV)
1.37,-0.205
1.57,-0.487
1.77,-0.548
1.97,-0.515
2.17,-0.448
2.47,-0.341
2.77,-0.250
3.27,-0.148
3.77,-0.090
4.77,-0.039
5.77,-0.020
7.77,-0.007